# Conformers, calculated (gas phase, atoms numbered as in the SMILES, hydrogens last, from a machine-learned potential, ±0.1 kcal/mol)

## O=C[C@H]1CNCCC[C@H]1NC(=O)c1ccccc1

conformer	shape	relative energy (kcal/mol)
1	O1-C2-C3-C4 10°; C8-C9-N10-C11 -117°; C9-N10-C11-O12 2°; N10-C11-C13-C14 -21°; hydrogen bond N10-H···N5 2.25 Å	0.00
2	O1-C2-C3-C4 3°; C8-C9-N10-C11 -101°; C9-N10-C11-O12 -3°; N10-C11-C13-C14 180°; hydrogen bond N10-H···N5 2.17 Å	0.60
3	O1-C2-C3-C4 -144°; C8-C9-N10-C11 -83°; C9-N10-C11-O12 -7°; N10-C11-C13-C14 -162°; hydrogen bond N10-H···O1 2.09 Å	0.79
4	O1-C2-C3-C4 93°; C8-C9-N10-C11 -89°; C9-N10-C11-O12 -6°; N10-C11-C13-C14 -162°; hydrogen bond N10-H···N5 2.18 Å	1.64
5	O1-C2-C3-C4 -165°; C8-C9-N10-C11 -82°; C9-N10-C11-O12 -7°; N10-C11-C13-C14 15°; hydrogen bond N10-H···O1 2.13 Å	2.17

## CC(=O)C/C=C/[C@H]1C[C@H]1C(F)F

conformer	shape	relative energy (kcal/mol)
1	C1-C2-C4-C5 -89°; C2-C4-C5-C6 108°; C5-C6-C7-C8 20°; C8-C9-C10-F11 150°	0.00
2	C1-C2-C4-C5 176°; C2-C4-C5-C6 -126°; C5-C6-C7-C8 26°; C8-C9-C10-F11 -87°	0.30
3	C1-C2-C4-C5 78°; C2-C4-C5-C6 -109°; C5-C6-C7-C8 154°; C8-C9-C10-F11 139°	0.32
4	C1-C2-C4-C5 88°; C2-C4-C5-C6 -115°; C5-C6-C7-C8 25°; C8-C9-C10-F11 154°	0.41
5	C1-C2-C4-C5 -172°; C2-C4-C5-C6 -111°; C5-C6-C7-C8 -114°; C8-C9-C10-F11 162°	0.60

## CC(=O)C/C=C/[C@H]1C[C@@H]1C(F)F

conformer	shape	relative energy (kcal/mol)
1	C1-C2-C4-C5 172°; C2-C4-C5-C6 -126°; C5-C6-C7-C8 -96°; C8-C9-C10-F11 -36°	0.00
2	C1-C2-C4-C5 -169°; C2-C4-C5-C6 125°; C5-C6-C7-C8 21°; C8-C9-C10-F11 83°	0.12
3	C1-C2-C4-C5 86°; C2-C4-C5-C6 -114°; C5-C6-C7-C8 24°; C8-C9-C10-F11 -155°	0.42
4	C1-C2-C4-C5 168°; C2-C4-C5-C6 -125°; C5-C6-C7-C8 -42°; C8-C9-C10-F11 -34°	0.89
5	C1-C2-C4-C5 84°; C2-C4-C5-C6 -116°; C5-C6-C7-C8 -40°; C8-C9-C10-F11 -34°	1.11